Computed reaction thermochemistry (gas phase, 298.15 K, from a machine-learned potential, ±0.7 kcal/mol):

| reaction | type | heat of reaction (kcal/mol) | ΔG (kcal/mol) | log10 K |
| --- | --- | --- | --- | --- |
| CC(C)(CCl)c1ccc(C#N)cc1 + ClCl (chlorine) ⇌ CC(C)(CCl)c1ccc(C#N)cc1Cl + Cl (hydrogen chloride) | chlorination of the aromatic ring | -25.1 | -24.2 | 17.7 |
| CC(C)(CCl)c1ccc(C#N)cc1 + O[N+](=O)[O-] (nitric acid) ⇌ CC(C)(CCl)c1ccc(C#N)cc1[N+](=O)[O-] + O (water) | nitration of the aromatic ring with nitric acid | -21.6 | -19.9 | 14.6 |
| CC(C)(CCl)c1ccc(C#N)cc1 + ClCl (chlorine) ⇌ CC(CCl)(CCl)c1ccc(C#N)cc1 + Cl (hydrogen chloride) | chlorination of a saturated carbon | -27.0 | -26.4 | 19.3 |
| CC(C)(CCl)c1ccc(C#N)cc1 + O (water) ⇌ CC(C)(CO)c1ccc(C#N)cc1 + Cl (hydrogen chloride) | exchange of chlorine for hydroxyl | 5.2 | 5.5 | -4.0 |
| CP(CBr)C1CNC1 + N (ammonia) ⇌ CP(CN)C1CNC1 + Br (hydrogen bromide) | exchange of bromine for amino | 7.4 | 7.4 | -5.4 |
| CP(CBr)C1CNC1 + ClCl (chlorine) ⇌ CP(CBr)C1CNC1Cl + Cl (hydrogen chloride) | chlorination of a saturated carbon | -35.1 | -34.2 | 25.1 |
| CP(CBr)C1CNC1 + Cl (hydrogen chloride) ⇌ CP(CCl)C1CNC1 + Br (hydrogen bromide) | exchange of bromine for chlorine | 2.8 | 2.6 | -1.9 |
| CP(CBr)C1CNC1 + ClCl (chlorine) ⇌ ClCP(CBr)C1CNC1 + Cl (hydrogen chloride) | chlorination of a saturated carbon | -25.6 | -25.1 | 18.4 |
| N=Cc1ccncc1 + [H][H] (hydrogen) ⇌ NCc1ccncc1 | hydrogenation of the C=N bond | -20.9 | -12.6 | 9.3 |
| N=Cc1ccncc1 + ClCl (chlorine) ⇌ N=Cc1ccnc(Cl)c1 + Cl (hydrogen chloride) | chlorination of the aromatic ring | -28.5 | -28.3 | 20.7 |
| N=Cc1ccncc1 + O[N+](=O)[O-] (nitric acid) ⇌ N=Cc1ccncc1[N+](=O)[O-] + O (water) | nitration of the aromatic ring with nitric acid | -24.5 | -23.1 | 16.9 |
| N=Cc1ccncc1 + ClCl (chlorine) ⇌ N=Cc1ccncc1Cl + Cl (hydrogen chloride) | chlorination of the aromatic ring | -27.7 | -27.3 | 20.0 |
| N#Cc1cccc(C=CCC2CC2)c1 + [H][H] (hydrogen) ⇌ CCCCC=Cc1cccc(C#N)c1 | opening of the three-membered ring with hydrogen | -36.1 | -28.2 | 20.7 |
| N#Cc1cccc(C=CCC2CC2)c1 + ClCl (chlorine) ⇌ N#Cc1cccc(C=CCC2(Cl)CC2)c1 + Cl (hydrogen chloride) | chlorination of a saturated carbon | -30.0 | -29.0 | 21.3 |
| N#Cc1cccc(C=CCC2CC2)c1 + O (water) ⇌ NC(=O)c1cccc(C=CCC2CC2)c1 | addition of water to the C≡N bond | -17.4 | -5.9 | 4.3 |
| N#Cc1cccc(C=CCC2CC2)c1 + BrBr (bromine) ⇌ N#Cc1cccc(C(Br)C(Br)CC2CC2)c1 | addition of bromine to the C=C bond | -26.1 | -13.7 | 10.1 |
| COCC=CC(O)[SiH3] + Cl (hydrogen chloride) ⇌ COCCC(Cl)C(O)[SiH3] | addition of hydrogen chloride to the C=C bond | -16.9 | -5.0 | 3.6 |
| COCC=CC(O)[SiH3] + [H][H] (hydrogen) ⇌ COCCCC(O)[SiH3] | hydrogenation of the C=C bond | -30.4 | -20.8 | 15.3 |
| COCC=CC(O)[SiH3] + O (water) ⇌ COCC(O)CC(O)[SiH3] | addition of water to the C=C bond | -11.3 | 0.1 | -0.1 |
| COCC=CC(O)[SiH3] + C (methane) ⇌ CC=CCOC + OC[SiH3] | exchange of groups with methane | 6.1 | 3.7 | -2.7 |
| COC(=O)C=C(O)C[Si](C)(C)C + O (water) ⇌ CO (methanol) + C[Si](C)(C)CC(O)=CC(=O)O | hydrolysis of the C(=O)-O bond | 4.6 | 3.4 | -2.5 |
| COC(=O)C=C(O)C[Si](C)(C)C + Br (hydrogen bromide) ⇌ COC(=O)CC(O)(Br)C[Si](C)(C)C | addition of hydrogen bromide to the C=C bond | -5.2 | 6.0 | -4.4 |
| COC(=O)C=C(O)C[Si](C)(C)C + ClCl (chlorine) ⇌ C[Si](C)(C)CC(O)=CC(=O)OCCl + Cl (hydrogen chloride) | chlorination of a saturated carbon | -28.4 | -27.6 | 20.2 |
| COC(=O)C=C(O)C[Si](C)(C)C + Br (hydrogen bromide) ⇌ COC(=O)C(Br)C(O)C[Si](C)(C)C | addition of hydrogen bromide to the C=C bond | 2.7 | 13.2 | -9.7 |